**Conformers (computed, isolated molecules, atoms numbered as in the SMILES, hydrogens last, ±0.004 eV)**

C[S@](=O)/C=C\c1cccs1

conformer: shape, energy above the lowest (eV)
- 1: C1-S2-C4-C5 -90°; C4-C5-C6-C7 3°, 0.000
- 2: C1-S2-C4-C5 -98°; C4-C5-C6-C7 12°, 0.001
- 3: C1-S2-C4-C5 -163°; C4-C5-C6-C7 -31°, 0.002

18
C[S@](=O)/C=C\c1cccs1 conformer 1, 0.000 eV
C 0.604 -2.084 -1.506
S -1.031 -1.816 -0.795
O -1.972 -2.673 -1.549
C -1.241 -0.177 -1.447
C -0.891 0.981 -0.868
C -0.200 1.200 0.390
C 0.335 0.328 1.314
C 0.908 0.988 2.428
C 0.814 2.350 2.340
S 0.026 2.831 0.908
H 0.520 -1.993 -2.587
H 1.297 -1.348 -1.103
H 0.908 -3.091 -1.232
H -1.769 -0.198 -2.393
H -1.150 1.883 -1.411
H 0.305 -0.745 1.210
H 1.371 0.477 3.258
H 1.166 3.087 3.041

18
C[S@](=O)/C=C\c1cccs1 conformer 2, 0.001 eV
C -0.473 -2.383 1.252
S -1.454 -1.628 -0.059
O -2.304 -2.701 -0.621
C -0.108 -1.434 -1.198
C 0.619 -0.326 -1.409
C 0.561 0.944 -0.709
C -0.065 1.323 0.459
C 0.132 2.690 0.773
C 0.910 3.335 -0.149
S 1.402 2.284 -1.399
H -1.160 -2.633 2.057
H -0.012 -3.284 0.855
H 0.281 -1.676 1.595
H 0.028 -2.322 -1.804
H 1.352 -0.379 -2.206
H -0.645 0.651 1.070
H -0.280 3.173 1.646
H 1.216 4.367 -0.154

18
C[S@](=O)/C=C\c1cccs1 conformer 3, 0.002 eV
C 1.722 -1.320 2.604
S 0.535 -0.412 1.612
O -0.803 -0.718 2.184
C 0.771 -1.380 0.140
C 0.369 -0.952 -1.067
C -0.356 0.272 -1.359
C -1.262 0.967 -0.590
C -1.761 2.120 -1.244
C -1.241 2.283 -2.498
S -0.145 1.034 -2.894
H 1.718 -0.865 3.591
H 1.402 -2.359 2.669
H 2.709 -1.236 2.153
H 1.253 -2.343 0.249
H 0.600 -1.583 -1.919
H -1.583 0.631 0.386
H -2.484 2.793 -0.810
H -1.444 3.068 -3.205

N#CCCC(=C=O)CO

- 1: C2-C3-C4-C5 -55°; C3-C4-C5-C6 115°; C4-C5-C8-O9 67°; C5-C8-O9-H16 57°, 0.000
- 2: C2-C3-C4-C5 66°; C3-C4-C5-C6 104°; C4-C5-C8-O9 91°; C5-C8-O9-H16 -82°; hydrogen bond O9-H···N1 2.21 Å, 0.042
- 3: C2-C3-C4-C5 -53°; C3-C4-C5-C6 -61°; C4-C5-C8-O9 -51°; C5-C8-O9-H16 -54°, 0.045
- 4: C2-C3-C4-C5 59°; C3-C4-C5-C6 -125°; C4-C5-C8-O9 56°; C5-C8-O9-H16 63°, 0.048
- 5: C2-C3-C4-C5 -178°; C3-C4-C5-C6 -102°; C4-C5-C8-O9 -67°; C5-C8-O9-H16 174°, 0.072

16
N#CCCC(=C=O)CO conformer 1, 0.000 eV
N -0.422 0.833 2.778
C 0.259 0.205 2.086
C 1.086 -0.568 1.161
C 1.228 0.146 -0.194
C -0.092 0.486 -0.835
C -0.438 1.748 -0.999
O -0.741 2.856 -1.171
C -1.074 -0.582 -1.228
O -1.624 -1.271 -0.112
H 0.610 -1.537 1.028
H 2.067 -0.723 1.608
H 1.791 -0.514 -0.857
H 1.821 1.050 -0.062
H -0.563 -1.350 -1.809
H -1.862 -0.159 -1.854
H -2.044 -0.622 0.459

16
N#CCCC(=C=O)CO conformer 2, 0.042 eV
N 2.254 -0.132 -1.727
C 1.107 -0.283 -1.735
C -0.339 -0.476 -1.662
C -0.786 -0.916 -0.257
C -0.593 0.117 0.824
C -1.644 0.772 1.273
O -2.567 1.344 1.687
C 0.750 0.445 1.443
O 1.463 1.491 0.815
H -0.825 0.457 -1.941
H -0.614 -1.235 -2.395
H -1.838 -1.189 -0.325
H -0.242 -1.822 0.016
H 1.343 -0.474 1.462
H 0.605 0.764 2.473
H 1.926 1.137 0.050

16
N#CCCC(=C=O)CO conformer 3, 0.045 eV
N 1.422 -1.962 -1.342
C 0.411 -1.845 -0.794
C -0.847 -1.621 -0.083
C -1.161 -0.122 0.031
C -0.026 0.684 0.620
C 0.414 0.449 1.838
O 0.797 0.245 2.918
C 0.665 1.734 -0.217
O 1.073 1.235 -1.473
H -0.754 -2.067 0.908
H -1.647 -2.145 -0.605
H -2.080 -0.011 0.607
H -1.344 0.278 -0.965
H 1.501 2.164 0.341
H -0.032 2.539 -0.446
H 1.608 0.445 -1.340

16
N#CCCC(=C=O)CO conformer 4, 0.048 eV
N -1.781 2.504 0.940
C -0.961 2.117 0.222
C 0.083 1.600 -0.661
C 0.972 0.570 0.047
C 0.188 -0.608 0.566
C 0.252 -0.946 1.836
O 0.304 -1.254 2.956
C -0.684 -1.413 -0.357
O 0.042 -1.927 -1.464
H -0.392 1.154 -1.534
H 0.687 2.435 -1.013
H 1.713 0.227 -0.676
H 1.508 1.053 0.863
H -1.456 -0.782 -0.796
H -1.188 -2.207 0.196
H 0.712 -2.524 -1.124

C=CS[C@H](Cl)C=C

- 1: C1-C2-S3-C4 -143°; C2-S3-C4-Cl5 -61°; S3-C4-C6-C7 -119°, 0.000
- 2: C1-C2-S3-C4 142°; C2-S3-C4-Cl5 63°; S3-C4-C6-C7 -119°, 0.010
- 3: C1-C2-S3-C4 177°; C2-S3-C4-Cl5 69°; S3-C4-C6-C7 122°, 0.010
- 4: C1-C2-S3-C4 143°; C2-S3-C4-Cl5 -176°; S3-C4-C6-C7 -117°, 0.021
- 5: C1-C2-S3-C4 -145°; C2-S3-C4-Cl5 -66°; S3-C4-C6-C7 -4°, 0.043

14
C=CS[C@H](Cl)C=C conformer 1, 0.000 eV
C 2.815 -0.195 1.509
C 1.541 0.183 1.405
S 0.302 -0.867 0.746
C -0.704 0.338 -0.139
Cl -1.399 1.584 0.966
C -1.814 -0.379 -0.826
C -1.970 -0.360 -2.147
H 3.160 -1.143 1.123
H 3.532 0.444 2.003
H 1.191 1.132 1.791
H -0.087 0.887 -0.844
H -2.494 -0.924 -0.184
H -2.780 -0.894 -2.621
H -1.293 0.192 -2.784

14
C=CS[C@H](Cl)C=C conformer 2, 0.010 eV
C -1.877 0.290 -2.096
C -1.394 -0.443 -1.092
S 0.203 -1.162 -1.137
C 0.704 -0.954 0.583
Cl -0.368 -1.870 1.709
C 0.766 0.469 1.014
C 1.890 1.039 1.441
H -2.902 0.628 -2.077
H -1.271 0.547 -2.954
H -2.000 -0.703 -0.232
H 1.681 -1.426 0.652
H -0.159 1.028 0.951
H 2.814 0.479 1.507
H 1.914 2.078 1.733

14
C=CS[C@H](Cl)C=C conformer 3, 0.010 eV
C -0.394 0.411 2.784
C 0.008 0.197 1.532
S 0.489 -1.380 0.944
C 0.810 -0.997 -0.791
Cl 2.261 0.031 -0.997
C -0.397 -0.435 -1.475
C -0.484 0.741 -2.089
H -0.460 -0.387 3.511
H -0.663 1.406 3.102
H 0.075 1.001 0.811
H 1.071 -1.962 -1.221
H -1.260 -1.086 -1.412
H 0.362 1.408 -2.161
H -1.416 1.050 -2.538

14
C=CS[C@H](Cl)C=C conformer 4, 0.021 eV
C -2.208 -1.498 -0.988
C -1.256 -0.609 -0.700
S -1.488 0.647 0.502
C 0.187 0.685 1.213
Cl 0.105 1.848 2.566
C 1.216 1.117 0.232
C 2.207 0.319 -0.163
H -3.137 -1.534 -0.436
H -2.073 -2.196 -1.801
H -0.325 -0.577 -1.252
H 0.422 -0.285 1.644
H 1.097 2.116 -0.166
H 2.318 -0.679 0.241
H 2.933 0.647 -0.892

COC(=O)CC(=O)O[C@H](C)CC(F)(F)F

- 1: C1-O2-C3-O4 1°; O2-C3-C5-C6 -176°; C3-C5-C6-O7 -102°; C5-C6-O8-C9 -173°; C6-O8-C9-C10 -159°, 0.000
- 2: C1-O2-C3-O4 3°; O2-C3-C5-C6 70°; C3-C5-C6-O7 -154°; C5-C6-O8-C9 178°; C6-O8-C9-C10 -84°, 0.005
- 3: C1-O2-C3-O4 -1°; O2-C3-C5-C6 -45°; C3-C5-C6-O7 124°; C5-C6-O8-C9 178°; C6-O8-C9-C10 -84°, 0.026
- 4: C1-O2-C3-O4 -4°; O2-C3-C5-C6 -78°; C3-C5-C6-O7 -5°; C5-C6-O8-C9 -180°; C6-O8-C9-C10 -85°, 0.028
- 5: C1-O2-C3-O4 0°; O2-C3-C5-C6 174°; C3-C5-C6-O7 105°; C5-C6-O8-C9 173°; C6-O8-C9-C10 -153°, 0.032

C[C@H]1SCC[C@H](OC(=O)[C@@H]2CCCO2)S1

- 1: C5-C6-O7-C8 160°; C6-O7-C8-O9 -6°; O7-C8-C10-C11 -88°, 0.000
- 2: C5-C6-O7-C8 161°; C6-O7-C8-O9 -6°; O7-C8-C10-C11 -83°, 0.009
- 3: C5-C6-O7-C8 146°; C6-O7-C8-O9 -8°; O7-C8-C10-C11 -81°; C1 on C2 axial; O7 on C6 equatorial, 0.052
- 4: C5-C6-O7-C8 88°; C6-O7-C8-O9 -2°; O7-C8-C10-C11 -79°, 0.067
- 5: C5-C6-O7-C8 89°; C6-O7-C8-O9 -2°; O7-C8-C10-C11 82°; C1 on C2 axial; O7 on C6 equatorial, 0.087

CCc1nnn(CN)c1[C@H](C)[C@H](C)S

- 1: C1-C2-C3-N4 76°; N5-N6-C7-N8 -89°; N6-C7-N8-H22 57°; N6-C9-C10-C11 -134°; C9-C10-C12-C13 64°, 0.000
- 2: C1-C2-C3-N4 72°; N5-N6-C7-N8 81°; N6-C7-N8-H22 -59°; N6-C9-C10-C11 -119°; C9-C10-C12-C13 -58°, 0.034
- 3: C1-C2-C3-N4 73°; N5-N6-C7-N8 -107°; N6-C7-N8-H22 72°; N6-C9-C10-C11 -122°; C9-C10-C12-C13 -57°, 0.052
- 4: C1-C2-C3-N4 -75°; N5-N6-C7-N8 -108°; N6-C7-N8-H22 -168°; N6-C9-C10-C11 -113°; C9-C10-C12-C13 -58°, 0.054
- 5: C1-C2-C3-N4 -74°; N5-N6-C7-N8 -109°; N6-C7-N8-H22 -170°; N6-C9-C10-C11 -114°; C9-C10-C12-C13 -56°, 0.055